**Conformers (calculated, gas phase, atoms numbered as in the SMILES, hydrogens last, machine-learned potential, ±0.4 kJ/mol)**

OCC/C(S)=N/O:

conformer: shape, energy above the lowest (kJ/mol)
- 1: H8-O1-C2-C3 65°; O1-C2-C3-C4 -65°; C2-C3-C4-S5 -176°; C3-C4-S5-H13 1°; C4-N6-O7-H14 179°; hydrogen bond O1-H···N6 2.18 Å, 0.0
- 2: H8-O1-C2-C3 46°; O1-C2-C3-C4 -70°; C2-C3-C4-S5 -117°; C3-C4-S5-H13 177°; C4-N6-O7-H14 -177°; hydrogen bond O1-H···N6 2.11 Å, 1.2
- 3: H8-O1-C2-C3 -65°; O1-C2-C3-C4 72°; C2-C3-C4-S5 -77°; C3-C4-S5-H13 175°; C4-N6-O7-H14 -179°, 3.6
- 4: H8-O1-C2-C3 180°; O1-C2-C3-C4 179°; C2-C3-C4-S5 -73°; C3-C4-S5-H13 178°; C4-N6-O7-H14 -179°, 7.1
- 5: H8-O1-C2-C3 67°; O1-C2-C3-C4 177°; C2-C3-C4-S5 -75°; C3-C4-S5-H13 176°; C4-N6-O7-H14 -179°, 7.2

OCC/C(S)=N\O:

- 1: H8-O1-C2-C3 -29°; O1-C2-C3-C4 76°; C2-C3-C4-S5 95°; C3-C4-S5-H13 -174°; C4-N6-O7-H14 -179°; hydrogen bond O1-H···O7 1.98 Å, 0.0
- 2: H8-O1-C2-C3 -70°; O1-C2-C3-C4 -179°; C2-C3-C4-S5 97°; C3-C4-S5-H13 -175°; C4-N6-O7-H14 -178°, 3.1
- 3: H8-O1-C2-C3 -172°; O1-C2-C3-C4 67°; C2-C3-C4-S5 -94°; C3-C4-S5-H13 34°; C4-N6-O7-H14 178°, 4.3
- 4: H8-O1-C2-C3 -69°; O1-C2-C3-C4 180°; C2-C3-C4-S5 -97°; C3-C4-S5-H13 174°; C4-N6-O7-H14 178°, 4.7
- 5: H8-O1-C2-C3 27°; O1-C2-C3-C4 -75°; C2-C3-C4-S5 -89°; C3-C4-S5-H13 -26°; C4-N6-O7-H14 178°; hydrogen bond O1-H···O7 2.01 Å, 6.1

Nc1ccc(C[C@H](N)[SiH3])cc1:

- 1: H12-N1-C2-C3 27°; C4-C5-C6-C7 100°; C5-C6-C7-N8 -62°; C6-C7-N8-H19 175°, 0.0
- 2: H12-N1-C2-C3 27°; C4-C5-C6-C7 -89°; C5-C6-C7-N8 63°; C6-C7-N8-H19 60°, 2.0
- 3: H12-N1-C2-C3 156°; C4-C5-C6-C7 -104°; C5-C6-C7-N8 179°; C6-C7-N8-H19 176°, 3.7
- 4: H12-N1-C2-C3 156°; C4-C5-C6-C7 93°; C5-C6-C7-N8 67°; C6-C7-N8-H19 -70°, 4.1

C[C@](N)(O)Cl:

- 1: C1-C2-N3-H9 -179°; C1-C2-O4-H11 -67°, 0.0
- 2: C1-C2-N3-H9 170°; C1-C2-O4-H11 90°, 6.7